## Conformers (computed, isolated molecules, atoms numbered as in the SMILES, hydrogens last, ±0.4 kJ/mol)

### C[C@H]1C[C@@](F)([C@H](C)[C@H]2COC[C@@H]2[N+](=O)[O-])N[C@@H](P(C)C)N1

conformer: shape | energy above the lowest (kJ/mol)
1: C3-C4-C6-C7 -175°; C4-C6-C8-C9 79°; C11-C12-N13-O14 -68°; N16-C17-P18-C19 -175°; C1 on C2 equatorial; F5 on C4 axial; C6 on C4 equatorial; P18 on C17 equatorial | 0.00
2: C3-C4-C6-C7 -178°; C4-C6-C8-C9 61°; C11-C12-N13-O14 124°; N16-C17-P18-C19 81°; C1 on C2 equatorial; F5 on C4 axial; C6 on C4 equatorial; P18 on C17 equatorial | 1.22
3: C3-C4-C6-C7 -167°; C4-C6-C8-C9 -60°; C11-C12-N13-O14 -54°; N16-C17-P18-C19 -60°; C1 on C2 equatorial; F5 on C4 axial; C6 on C4 equatorial; P18 on C17 equatorial | 2.69
4: C3-C4-C6-C7 -49°; C4-C6-C8-C9 82°; C11-C12-N13-O14 -63°; N16-C17-P18-C19 -177°; C1 on C2 equatorial; F5 on C4 axial; C6 on C4 equatorial; P18 on C17 equatorial | 2.92
5: C3-C4-C6-C7 -178°; C4-C6-C8-C9 64°; C11-C12-N13-O14 170°; N16-C17-P18-C19 72°; C1 on C2 equatorial; F5 on C4 axial; C6 on C4 equatorial; P18 on C17 equatorial | 6.03

### C[C@H]1C[C@](F)([Si](C)(C)C[N+](=O)[O-])C[C@H]1CCCc1cccnc1

1: C3-C4-Si6-C7 173°; C4-Si6-C9-N10 75°; Si6-C9-N10-O11 -87°; C13-C14-C15-C16 -60°; C14-C15-C16-C17 -76° | 0.00
2: C3-C4-Si6-C7 46°; C4-Si6-C9-N10 52°; Si6-C9-N10-O11 -101°; C13-C14-C15-C16 -177°; C14-C15-C16-C17 -178° | 4.15
3: C3-C4-Si6-C7 58°; C4-Si6-C9-N10 -51°; Si6-C9-N10-O11 98°; C13-C14-C15-C16 -177°; C14-C15-C16-C17 177° | 4.95
4: C3-C4-Si6-C7 56°; C4-Si6-C9-N10 -53°; Si6-C9-N10-O11 -77°; C13-C14-C15-C16 -64°; C14-C15-C16-C17 -177° | 5.61
5: C3-C4-Si6-C7 -65°; C4-Si6-C9-N10 -168°; Si6-C9-N10-O11 -81°; C13-C14-C15-C16 -61°; C14-C15-C16-C17 -75° | 7.43

### C[C@H]1C[C@@](F)([Si](C)(C)C[N+](=O)[O-])C[C@@H]1CCCc1cccnc1

1: C3-C4-Si6-C7 -58°; C4-Si6-C9-N10 49°; Si6-C9-N10-O11 -100°; C13-C14-C15-C16 58°; C14-C15-C16-C17 55° | 0.00
2: C3-C4-Si6-C7 178°; C4-Si6-C9-N10 50°; Si6-C9-N10-O11 77°; C13-C14-C15-C16 60°; C14-C15-C16-C17 56° | 0.11
3: C3-C4-Si6-C7 -55°; C4-Si6-C9-N10 51°; Si6-C9-N10-O11 -100°; C13-C14-C15-C16 58°; C14-C15-C16-C17 62° | 1.59
4: C3-C4-Si6-C7 -170°; C4-Si6-C9-N10 -48°; Si6-C9-N10-O11 -79°; C13-C14-C15-C16 63°; C14-C15-C16-C17 180° | 7.56
5: C3-C4-Si6-C7 -176°; C4-Si6-C9-N10 -167°; Si6-C9-N10-O11 -81°; C13-C14-C15-C16 67°; C14-C15-C16-C17 -178° | 10.74

### C[C@H]1C[C@H](F)[C@]2(F)CCCC[C@]2(CS)[C@H]1[Si](C)(C)C

1: C11-C12-C13-S14 29°; C12-C13-S14-H37 66°; C12-C15-Si16-C17 -80°; C1 on C2 axial; F5 on C4 equatorial; F7 on C6 equatorial; C8 on C6 axial; C11 on C12 equatorial; C13 on C12 axial; Si16 on C15 equatorial; C4 on C6 equatorial; F7 on C6 axial; C13 on C12 equatorial; C15 on C12 axial | 0.00
2: C11-C12-C13-S14 -63°; C12-C13-S14-H37 -173°; C12-C15-Si16-C17 -140°; C1 on C2 equatorial; F5 on C4 axial; F7 on C6 axial; C8 on C6 equatorial; C11 on C12 axial; C13 on C12 equatorial; Si16 on C15 axial; C4 on C6 axial; F7 on C6 equatorial; C13 on C12 axial; C15 on C12 equatorial | 2.72
3: C11-C12-C13-S14 -64°; C12-C13-S14-H37 -96°; C12-C15-Si16-C17 -142°; C1 on C2 axial; F5 on C4 equatorial; F7 on C6 equatorial; C8 on C6 axial; C11 on C12 equatorial; C13 on C12 axial; Si16 on C15 equatorial; C4 on C6 equatorial; F7 on C6 axial; C13 on C12 equatorial; C15 on C12 axial | 6.41
4: C11-C12-C13-S14 -61°; C12-C13-S14-H37 -166°; C12-C15-Si16-C17 -26°; C1 on C2 axial; F5 on C4 equatorial; F7 on C6 equatorial; C8 on C6 axial; C11 on C12 equatorial; C13 on C12 axial; Si16 on C15 equatorial; C4 on C6 equatorial; F7 on C6 axial; C13 on C12 equatorial; C15 on C12 axial | 6.71
5: C11-C12-C13-S14 -46°; C12-C13-S14-H37 82°; C12-C15-Si16-C17 -167°; C1 on C2 axial; F5 on C4 equatorial; F7 on C6 equatorial; C8 on C6 axial; C11 on C12 equatorial; C13 on C12 axial; Si16 on C15 equatorial; C4 on C6 equatorial; F7 on C6 axial; C13 on C12 equatorial; C15 on C12 axial | 9.22

### C[C@H]1C[C@H](F)[C@]2(F)CCCC[C@]2(CS)[C@@H]1[Si](C)(C)C

1: C11-C12-C13-S14 -155°; C12-C13-S14-H37 -66°; C12-C15-Si16-C17 -94°; C1 on C2 equatorial; F5 on C4 axial; F7 on C6 axial; C8 on C6 equatorial; C11 on C12 axial; C13 on C12 equatorial; Si16 on C15 equatorial; C4 on C6 axial; F7 on C6 equatorial; C13 on C12 axial; C15 on C12 equatorial | 0.00
2: C11-C12-C13-S14 -167°; C12-C13-S14-H37 143°; C12-C15-Si16-C17 -94°; C1 on C2 equatorial; F5 on C4 axial; F7 on C6 axial; C8 on C6 equatorial; C11 on C12 axial; C13 on C12 equatorial; Si16 on C15 equatorial; C4 on C6 axial; F7 on C6 equatorial; C13 on C12 axial; C15 on C12 equatorial | 7.14
3: C11-C12-C13-S14 36°; C12-C13-S14-H37 -72°; C12-C15-Si16-C17 -93°; C1 on C2 equatorial; F5 on C4 axial; F7 on C6 axial; C8 on C6 equatorial; C11 on C12 axial; C13 on C12 equatorial; Si16 on C15 equatorial; C4 on C6 axial; F7 on C6 equatorial; C13 on C12 axial; C15 on C12 equatorial | 23.83
4: C11-C12-C13-S14 -162°; C12-C13-S14-H37 -65°; C12-C15-Si16-C17 162° | 24.49
5: C11-C12-C13-S14 -176°; C12-C13-S14-H37 -85°; C12-C15-Si16-C17 157° | 30.03

### C[C@H]1C[C@@H](F)[C@]2(F)CCCC[C@]2(CS)[C@H]1[Si](C)(C)C

1: C11-C12-C13-S14 -69°; C12-C13-S14-H37 80°; C12-C15-Si16-C17 -141°; C1 on C2 equatorial; F5 on C4 equatorial; F7 on C6 axial; C8 on C6 equatorial; C11 on C12 axial; C13 on C12 equatorial; Si16 on C15 axial; C4 on C6 axial; F7 on C6 equatorial; C13 on C12 axial; C15 on C12 equatorial | 0.00
2: C11-C12-C13-S14 -66°; C12-C13-S14-H37 179°; C12-C15-Si16-C17 -140°; C1 on C2 equatorial; F5 on C4 equatorial; F7 on C6 axial; C8 on C6 equatorial; C11 on C12 axial; C13 on C12 equatorial; Si16 on C15 axial; C4 on C6 axial; F7 on C6 equatorial; C13 on C12 axial; C15 on C12 equatorial | 3.03
3: C11-C12-C13-S14 51°; C12-C13-S14-H37 -129°; C12-C15-Si16-C17 -79°; C1 on C2 axial; F5 on C4 axial; F7 on C6 equatorial; C8 on C6 axial; C11 on C12 equatorial; C13 on C12 axial; Si16 on C15 equatorial; C4 on C6 equatorial; F7 on C6 axial; C13 on C12 equatorial; C15 on C12 axial | 18.03